Computed deprotonation enthalpies of CC1(C(N)=O)OCCO1 (gas phase, 298.15 K, from a machine-learned potential, ±0.02 eV):

| ion formed | atom | deprotonation enthalpy (eV) |
| --- | --- | --- |
| CC1(C([NH-])=O)OCCO1 | N | 15.456 |